## Reaction enthalpies from bond strengths (calculated, gas phase, 298.15 K, bond dissociation enthalpies in kJ/mol, from a machine-learned potential, ±2 kJ/mol)

[N-]=[N+]=Cc1ccc(F)o1 + [H][H] -> Fc1ccco1 + C=[N+]=[N-]; broken C-C in [N-]=[N+]=Cc1ccc(F)o1 463.8, H-H in [H][H] 435.4; formed C-H in Fc1ccco1 506.6, C-H in C=[N+]=[N-] 411.5; ΔH 899.2 - 918.1 = -18.9 kJ/mol